Conformers of N[C@@H]1CCN[C@@H]2CS[C@@H]3CCCCO[C@H]3[C@H]12, calculated (isolated molecules, atoms numbered as in the SMILES, hydrogens last, ±0.4 kJ/mol)

conformer,shape,energy above the lowest (kJ/mol)
1,H17-N1-C2-C3 -75°; N1 on C2 equatorial; C7 on C6 equatorial; C15 on C16 axial; N5 on C6 axial; C10 on C9 equatorial; O14 on C15 equatorial; C2 on C16 equatorial,0.0
2,H17-N1-C2-C3 70°; N1 on C2 equatorial; C7 on C6 equatorial; C15 on C16 axial; N5 on C6 axial; C10 on C9 equatorial; O14 on C15 equatorial; C2 on C16 equatorial; hydrogen bond N1-H···O14 2.06 Å,1.9
3,H17-N1-C2-C3 -159°; N1 on C2 equatorial; C7 on C6 equatorial; C15 on C16 axial; N5 on C6 axial; C10 on C9 equatorial; O14 on C15 equatorial; C2 on C16 equatorial; hydrogen bond N1-H···O14 2.11 Å,5.2
4,H17-N1-C2-C3 80°; N1 on C2 equatorial; C7 on C6 equatorial; C15 on C16 axial; N5 on C6 axial; C10 on C9 equatorial; O14 on C15 equatorial; C2 on C16 equatorial; hydrogen bond N1-H···O14 2.07 Å,5.5
5,H17-N1-C2-C3 -73°,20.6